Calculated bond strengths (gas phase, 298.15 K, some bonds left out, ±2 kJ/mol)

CC(C)(C)COC(=O)c1cccc(N)c1

{"bond": "C-C", "radicals_formed": "C[C](C)C (tert-butyl radical) + [CH2]OC(=O)c1cccc(N)c1", "bond_dissociation_enthalpy_kj_per_mol": 366}
{"bond": "C-C", "radicals_formed": "[CH3] (methyl radical) + C[C](C)COC(=O)c1cccc(N)c1", "bond_dissociation_enthalpy_kj_per_mol": 368}
{"bond": "C-O", "radicals_formed": "[CH2]C(C)(C)C + Nc1cccc(C([O])=O)c1", "bond_dissociation_enthalpy_kj_per_mol": 379}
{"bond": "N-H", "radicals_formed": "CC(C)(C)COC(=O)c1cccc([NH])c1 + [H] (hydrogen atom)", "bond_dissociation_enthalpy_kj_per_mol": 384}
{"bond": "C-H", "radicals_formed": "CC(C)(C)[CH]OC(=O)c1cccc(N)c1 + [H] (hydrogen atom)", "bond_dissociation_enthalpy_kj_per_mol": 412}
{"bond": "C-O", "radicals_formed": "CC(C)(C)C[O] + Nc1cccc([C]=O)c1", "bond_dissociation_enthalpy_kj_per_mol": 418}
{"bond": "C-H", "radicals_formed": "[CH2]C(C)(C)COC(=O)c1cccc(N)c1 + [H] (hydrogen atom)", "bond_dissociation_enthalpy_kj_per_mol": 429}
{"bond": "C-N", "radicals_formed": "CC(C)(C)COC(=O)c1c[c]ccc1 + [NH2] (amino radical)", "bond_dissociation_enthalpy_kj_per_mol": 437}
{"bond": "C-C", "radicals_formed": "CC(C)(C)CO[C]=O + Nc1c[c]ccc1", "bond_dissociation_enthalpy_kj_per_mol": 450}
{"bond": "C-H", "radicals_formed": "CC(C)(C)COC(=O)c1c[c]cc(N)c1 + [H] (hydrogen atom)", "bond_dissociation_enthalpy_kj_per_mol": 471}
{"bond": "C-H", "radicals_formed": "CC(C)(C)COC(=O)c1cc[c]c(N)c1 + [H] (hydrogen atom)", "bond_dissociation_enthalpy_kj_per_mol": 474}
{"bond": "C-H", "radicals_formed": "CC(C)(C)COC(=O)c1[c]c(N)ccc1 + [H] (hydrogen atom)", "bond_dissociation_enthalpy_kj_per_mol": 478}
{"bond": "C-H", "radicals_formed": "CC(C)(C)COC(=O)c1[c]ccc(N)c1 + [H] (hydrogen atom)", "bond_dissociation_enthalpy_kj_per_mol": 479}

CC(=O)ON1CCOC(C(=O)O)C1

{"bond": "N-O", "radicals_formed": "CC([O])=O + O=C(O)C1C[N]CCO1", "bond_dissociation_enthalpy_kj_per_mol": 229}
{"bond": "C-O", "radicals_formed": "C[C]=O (acetyl radical) + [O]N1CCOC(C(=O)O)C1", "bond_dissociation_enthalpy_kj_per_mol": 286}
{"bond": "C-C", "radicals_formed": "CC(=O)ON1C[CH]OCC1 + O=[C]O", "bond_dissociation_enthalpy_kj_per_mol": 371}
{"bond": "C-C", "radicals_formed": "[CH3] (methyl radical) + O=[C]ON1CCOC(C(=O)O)C1", "bond_dissociation_enthalpy_kj_per_mol": 389}
{"bond": "C-H", "radicals_formed": "CC(=O)ON1[CH]C(C(=O)O)OCC1 + [H] (hydrogen atom)", "bond_dissociation_enthalpy_kj_per_mol": 404}
{"bond": "C-H", "radicals_formed": "CC(=O)ON1[CH]COC(C(=O)O)C1 + [H] (hydrogen atom)", "bond_dissociation_enthalpy_kj_per_mol": 407}
{"bond": "C-H", "radicals_formed": "[CH2]C(=O)ON1CCOC(C(=O)O)C1 + [H] (hydrogen atom)", "bond_dissociation_enthalpy_kj_per_mol": 412}
{"bond": "C-H", "radicals_formed": "CC(=O)ON1C[CH]OC(C(=O)O)C1 + [H] (hydrogen atom)", "bond_dissociation_enthalpy_kj_per_mol": 414}
{"bond": "C-O", "radicals_formed": "CC(=O)ON1CCOC([C]=O)C1 + [OH] (hydroxyl radical)", "bond_dissociation_enthalpy_kj_per_mol": 460}
{"bond": "O-H", "radicals_formed": "CC(=O)ON1CCOC(C([O])=O)C1 + [H] (hydrogen atom)", "bond_dissociation_enthalpy_kj_per_mol": 467}

O=CC1CCC(Cl)CN1

{"bond": "C-C", "radicals_formed": "[CH]=O (formyl radical) + ClC1CC[CH]NC1", "bond_dissociation_enthalpy_kj_per_mol": 324}
{"bond": "C-Cl", "radicals_formed": "O=CC1CC[CH]CN1 + [Cl] (chlorine atom)", "bond_dissociation_enthalpy_kj_per_mol": 364}
{"bond": "C-H", "radicals_formed": "O=[C]C1CCC(Cl)CN1 + [H] (hydrogen atom)", "bond_dissociation_enthalpy_kj_per_mol": 371}
{"bond": "C-H", "radicals_formed": "O=CC1CCC(Cl)[CH]N1 + [H] (hydrogen atom)", "bond_dissociation_enthalpy_kj_per_mol": 380}
{"bond": "N-H", "radicals_formed": "O=CC1CCC(Cl)C[N]1 + [H] (hydrogen atom)", "bond_dissociation_enthalpy_kj_per_mol": 408}
{"bond": "C-H", "radicals_formed": "O=CC1CC[C](Cl)CN1 + [H] (hydrogen atom)", "bond_dissociation_enthalpy_kj_per_mol": 411}
{"bond": "C-H", "radicals_formed": "O=CC1C[CH]C(Cl)CN1 + [H] (hydrogen atom)", "bond_dissociation_enthalpy_kj_per_mol": 412}
{"bond": "C-H", "radicals_formed": "O=CC1[CH]CC(Cl)CN1 + [H] (hydrogen atom)", "bond_dissociation_enthalpy_kj_per_mol": 421}

C#Cc1ccc2c(CC)c[nH]c2c1

{"bond": "C-C", "radicals_formed": "C#Cc1ccc2c([CH2])c[nH]c2c1 + [CH3] (methyl radical)", "bond_dissociation_enthalpy_kj_per_mol": 323}
{"bond": "C-H", "radicals_formed": "C#Cc1ccc2c([CH]C)c[nH]c2c1 + [H] (hydrogen atom)", "bond_dissociation_enthalpy_kj_per_mol": 364}
{"bond": "N-H", "radicals_formed": "C#Cc1ccc2c(c1)[N]C=C2CC + [H] (hydrogen atom)", "bond_dissociation_enthalpy_kj_per_mol": 376}
{"bond": "C-H", "radicals_formed": "C#Cc1ccc2c(C[CH2])c[nH]c2c1 + [H] (hydrogen atom)", "bond_dissociation_enthalpy_kj_per_mol": 424}
{"bond": "C-C", "radicals_formed": "C#Cc1ccc2[c]c[nH]c2c1 + [CH2]C (ethyl radical)", "bond_dissociation_enthalpy_kj_per_mol": 458}
{"bond": "C-H", "radicals_formed": "C#Cc1c[c]c2c(CC)c[nH]c2c1 + [H] (hydrogen atom)", "bond_dissociation_enthalpy_kj_per_mol": 473}
{"bond": "C-H", "radicals_formed": "C#Cc1[c]cc2c(CC)c[nH]c2c1 + [H] (hydrogen atom)", "bond_dissociation_enthalpy_kj_per_mol": 478}
{"bond": "C-H", "radicals_formed": "C#Cc1[c]c2[nH]cc(CC)c2cc1 + [H] (hydrogen atom)", "bond_dissociation_enthalpy_kj_per_mol": 480}
{"bond": "C-H", "radicals_formed": "C#Cc1ccc2c(CC)[c][nH]c2c1 + [H] (hydrogen atom)", "bond_dissociation_enthalpy_kj_per_mol": 499}
{"bond": "C-H", "radicals_formed": "[C]#Cc1ccc2c(CC)c[nH]c2c1 + [H] (hydrogen atom)", "bond_dissociation_enthalpy_kj_per_mol": 533}
{"bond": "C-C", "radicals_formed": "[C]#C + CCc1c[nH]c2c[c]ccc12", "bond_dissociation_enthalpy_kj_per_mol": 588}

CC(=O)Oc1ccc2ccc(C(F)(F)F)cc2n1

{"bond": "C-O", "radicals_formed": "C[C]=O (acetyl radical) + [O]c1ccc2ccc(C(F)(F)F)cc2n1", "bond_dissociation_enthalpy_kj_per_mol": 341}
{"bond": "C-C", "radicals_formed": "[CH3] (methyl radical) + O=[C]Oc1ccc2ccc(C(F)(F)F)cc2n1", "bond_dissociation_enthalpy_kj_per_mol": 387}
{"bond": "C-O", "radicals_formed": "CC([O])=O + FC(F)(F)c1ccc2cc[c]nc2c1", "bond_dissociation_enthalpy_kj_per_mol": 411}
{"bond": "C-H", "radicals_formed": "[CH2]C(=O)Oc1ccc2ccc(C(F)(F)F)cc2n1 + [H] (hydrogen atom)", "bond_dissociation_enthalpy_kj_per_mol": 412}
{"bond": "C-C", "radicals_formed": "CC(=O)Oc1ccc2cc[c]cc2n1 + F[C](F)F", "bond_dissociation_enthalpy_kj_per_mol": 461}
{"bond": "C-H", "radicals_formed": "CC(=O)Oc1c[c]c2ccc(C(F)(F)F)cc2n1 + [H] (hydrogen atom)", "bond_dissociation_enthalpy_kj_per_mol": 474}
{"bond": "C-H", "radicals_formed": "CC(=O)Oc1ccc2[c]cc(C(F)(F)F)cc2n1 + [H] (hydrogen atom)", "bond_dissociation_enthalpy_kj_per_mol": 475}
{"bond": "C-H", "radicals_formed": "CC(=O)Oc1[c]cc2ccc(C(F)(F)F)cc2n1 + [H] (hydrogen atom)", "bond_dissociation_enthalpy_kj_per_mol": 478}
{"bond": "C-H", "radicals_formed": "CC(=O)Oc1ccc2c[c]c(C(F)(F)F)cc2n1 + [H] (hydrogen atom)", "bond_dissociation_enthalpy_kj_per_mol": 480}
{"bond": "C-H", "radicals_formed": "CC(=O)Oc1ccc2ccc(C(F)(F)F)[c]c2n1 + [H] (hydrogen atom)", "bond_dissociation_enthalpy_kj_per_mol": 488}
{"bond": "C-F", "radicals_formed": "CC(=O)Oc1ccc2ccc([C](F)F)cc2n1 + [F] (fluorine atom)", "bond_dissociation_enthalpy_kj_per_mol": 494}

O=Cc1ccc(S)o1

{"bond": "S-H", "radicals_formed": "O=Cc1ccc([S])o1 + [H] (hydrogen atom)", "bond_dissociation_enthalpy_kj_per_mol": 308}
{"bond": "C-S", "radicals_formed": "O=Cc1cc[c]o1 + [SH] (sulfanyl radical)", "bond_dissociation_enthalpy_kj_per_mol": 395}
{"bond": "C-C", "radicals_formed": "[CH]=O (formyl radical) + Sc1cc[c]o1", "bond_dissociation_enthalpy_kj_per_mol": 442}
{"bond": "C-H", "radicals_formed": "O=Cc1c[c]c(S)o1 + [H] (hydrogen atom)", "bond_dissociation_enthalpy_kj_per_mol": 509}

COc1ccc2ccc(C(=O)O)nc2c1

{"bond": "C-O", "radicals_formed": "[CH3] (methyl radical) + [O]c1ccc2ccc(C(=O)O)nc2c1", "bond_dissociation_enthalpy_kj_per_mol": 283}
{"bond": "C-H", "radicals_formed": "[CH2]Oc1ccc2ccc(C(=O)O)nc2c1 + [H] (hydrogen atom)", "bond_dissociation_enthalpy_kj_per_mol": 413}
{"bond": "C-C", "radicals_formed": "COc1ccc2cc[c]nc2c1 + O=[C]O", "bond_dissociation_enthalpy_kj_per_mol": 427}
{"bond": "C-O", "radicals_formed": "C[O] (methoxy radical) + O=C(O)c1ccc2cc[c]cc2n1", "bond_dissociation_enthalpy_kj_per_mol": 435}
{"bond": "O-H", "radicals_formed": "COc1ccc2ccc(C([O])=O)nc2c1 + [H] (hydrogen atom)", "bond_dissociation_enthalpy_kj_per_mol": 472}
{"bond": "C-O", "radicals_formed": "COc1ccc2ccc([C]=O)nc2c1 + [OH] (hydroxyl radical)", "bond_dissociation_enthalpy_kj_per_mol": 472}
{"bond": "C-H", "radicals_formed": "COc1ccc2[c]cc(C(=O)O)nc2c1 + [H] (hydrogen atom)", "bond_dissociation_enthalpy_kj_per_mol": 473}
{"bond": "C-H", "radicals_formed": "COc1c[c]c2ccc(C(=O)O)nc2c1 + [H] (hydrogen atom)", "bond_dissociation_enthalpy_kj_per_mol": 475}
{"bond": "C-H", "radicals_formed": "COc1[c]cc2ccc(C(=O)O)nc2c1 + [H] (hydrogen atom)", "bond_dissociation_enthalpy_kj_per_mol": 480}
{"bond": "C-H", "radicals_formed": "COc1[c]c2nc(C(=O)O)ccc2cc1 + [H] (hydrogen atom)", "bond_dissociation_enthalpy_kj_per_mol": 483}
{"bond": "C-H", "radicals_formed": "COc1ccc2c[c]c(C(=O)O)nc2c1 + [H] (hydrogen atom)", "bond_dissociation_enthalpy_kj_per_mol": 486}

O=CCNC(=O)NCO

{"bond": "C-C", "radicals_formed": "[CH]=O (formyl radical) + [CH2]NC(=O)NCO", "bond_dissociation_enthalpy_kj_per_mol": 327}
{"bond": "C-H", "radicals_formed": "O=C[CH]NC(=O)NCO + [H] (hydrogen atom)", "bond_dissociation_enthalpy_kj_per_mol": 332}
{"bond": "C-N", "radicals_formed": "[CH2]C=O + [NH]C(=O)NCO", "bond_dissociation_enthalpy_kj_per_mol": 359}
{"bond": "C-H", "radicals_formed": "O=[C]CNC(=O)NCO + [H] (hydrogen atom)", "bond_dissociation_enthalpy_kj_per_mol": 381}
{"bond": "C-O", "radicals_formed": "[CH2]NC(=O)NCC=O + [OH] (hydroxyl radical)", "bond_dissociation_enthalpy_kj_per_mol": 395}
{"bond": "C-N", "radicals_formed": "[NH]C(=O)NCC=O + [CH2]O", "bond_dissociation_enthalpy_kj_per_mol": 396}
{"bond": "C-H", "radicals_formed": "O=CCNC(=O)N[CH]O + [H] (hydrogen atom)", "bond_dissociation_enthalpy_kj_per_mol": 397}
{"bond": "C-N", "radicals_formed": "O=[C]NCC=O + [NH]CO", "bond_dissociation_enthalpy_kj_per_mol": 407}
{"bond": "C-N", "radicals_formed": "[NH]CC=O + O=[C]NCO", "bond_dissociation_enthalpy_kj_per_mol": 408}
{"bond": "N-H", "radicals_formed": "O=CCNC(=O)[N]CO + [H] (hydrogen atom)", "bond_dissociation_enthalpy_kj_per_mol": 439}
{"bond": "N-H", "radicals_formed": "O=CC[N]C(=O)NCO + [H] (hydrogen atom)", "bond_dissociation_enthalpy_kj_per_mol": 443}
{"bond": "O-H", "radicals_formed": "[O]CNC(=O)NCC=O + [H] (hydrogen atom)", "bond_dissociation_enthalpy_kj_per_mol": 452}